Deprotonation enthalpies (calculated, gas phase, 298.15 K, ±2 kJ/mol)

NC(=O)c1ccc(F)cn1:

ion formed	atom	deprotonation enthalpy (kJ/mol)
[NH-]C(=O)c1ccc(F)cn1	N	1503

CC(=O)C=CCC(C)(C)C:

ion formed	atom	deprotonation enthalpy (kJ/mol)
[CH2-]C(=O)C=CCC(C)(C)C	C	1523

CC(=O)OCC(=O)Nc1cccc(S(C)(=O)=O)c1:

ion formed	atom	deprotonation enthalpy (kJ/mol)
CC(=O)OCC(=O)[N-]c1cccc(S(C)(=O)=O)c1	N	1393
[CH2-]C(=O)OCC(=O)Nc1cccc(S(C)(=O)=O)c1	C	1449
CC(=O)O[CH-]C(=O)Nc1cccc(S(C)(=O)=O)c1	C	1484
[CH2-]S(=O)(=O)c1cccc(NC(=O)COC(C)=O)c1	C	1502

CSc1cccc(C(=O)OCCN)c1:

ion formed	atom	deprotonation enthalpy (kJ/mol)
CSc1cccc(C(=O)OCC[NH-])c1	N	1624

C=CC(Nc1cncc(N(O)C=O)c1)c1ncno1:

ion formed	atom	deprotonation enthalpy (kJ/mol)
C=CC(Nc1cncc(N([O-])C=O)c1)c1ncno1	O	1410
C=CC([N-]c1cncc(N(O)C=O)c1)c1ncno1	N	1416